# Deprotonation enthalpies (computed, gas phase, 298.15 K, from a machine-learned potential, ±2 kJ/mol)

## Nc1nnn(B(O)O)n1

ion formed: atom; deprotonation enthalpy (kJ/mol)
Nc1nnn(B([O-])O)n1: O; 1431.4
[NH-]c1nnn(B(O)O)n1: N; 1496.1

## Nc1nsnc1O

Nc1nsnc1[O-]: O; 1399.6
[NH-]c1nsnc1O: N; 1449.0

## Nc1snnc1[N+](=O)[O-]

[NH-]c1snnc1[N+](=O)[O-]: N; 1364.5

## O=C(CF)n1cnnn1

O=C([CH-]F)n1cnnn1: C; 1413.3

## O=C(CO)C1CNCN1

O=C([CH-]O)C1CNCN1: C; 1472.5
O=C(CO)[C-]1CNCN1: C; 1491.9
O=C(C[O-])C1CNCN1: O; 1511.1
O=C(CO)C1CNC[N-]1: N; 1534.9
O=C(CO)C1C[N-]CN1: N; 1556.8

## O=C(F)C1CCCNC1

O=C(F)[C-]1CCCNC1: C; 1497.8
O=C(F)C1CCC[N-]C1: N; 1580.7